# Reaction enthalpies from bond strengths, calculated (gas phase, 298.15 K, bond dissociation enthalpies in kJ/mol, from a machine-learned potential, ±2 kJ/mol)

C#CCC(O)CP(=O)(O)O + O (water) → OO (hydrogen peroxide) + C#CCCCP(=O)(O)O
Broken: O-C in C#CCC(O)CP(=O)(O)O 413.8, O-H in O (water) 496.4
Formed: O-O in OO (hydrogen peroxide) 209.5, C-H in C#CCCCP(=O)(O)O 415.0
ΔH = 910.2 - 624.5 = 285.7 kJ/mol